Conformers, computed (gas phase, atoms numbered as in the SMILES, hydrogens last, ±0.1 kcal/mol)

NCc1c[nH]cc1Br

conformer: shape | relative energy (kcal/mol)
1: H9-N1-C2-C3 -54°; N1-C2-C3-C4 108° | 0.00
2: H9-N1-C2-C3 174°; N1-C2-C3-C4 100° | 0.99
3: H9-N1-C2-C3 -59°; N1-C2-C3-C4 0° | 1.11
4: H9-N1-C2-C3 -63°; N1-C2-C3-C4 104° | 1.75

C[C@@]1(N)N[C@@H](Cl)CCN1C(F)F

1: C1-C2-N3-H16 165°; C8-N9-C10-F11 -66°; C1 on C2 axial; N3 on C2 equatorial; Cl6 on C5 axial; C10 on N9 equatorial | 0.00
2: C1-C2-N3-H16 -44°; C8-N9-C10-F11 -65°; C1 on C2 axial; N3 on C2 equatorial; Cl6 on C5 axial; C10 on N9 equatorial | 0.83
3: C1-C2-N3-H16 -58°; C8-N9-C10-F11 -91°; C1 on C2 equatorial; N3 on C2 axial; Cl6 on C5 equatorial; C10 on N9 equatorial | 3.17
4: C1-C2-N3-H16 171°; C8-N9-C10-F11 61° | 5.19
5: C1-C2-N3-H16 73°; C8-N9-C10-F11 69°; C1 on C2 equatorial; N3 on C2 axial; Cl6 on C5 equatorial; C10 on N9 equatorial | 5.19

C[C@@]1(N)N[C@H](Cl)CCN1C(F)F

1: C1-C2-N3-H16 -47°; C8-N9-C10-F11 53° | 0.00
2: C1-C2-N3-H16 45°; C8-N9-C10-F11 -65°; C1 on C2 axial; N3 on C2 equatorial; Cl6 on C5 equatorial; C10 on N9 equatorial | 0.11
3: C1-C2-N3-H16 -31°; C8-N9-C10-F11 -57°; C1 on C2 axial; N3 on C2 equatorial; Cl6 on C5 equatorial; C10 on N9 equatorial | 2.15
4: C1-C2-N3-H16 67°; C8-N9-C10-F11 72°; C1 on C2 equatorial; N3 on C2 axial; Cl6 on C5 axial; C10 on N9 equatorial | 2.31
5: C1-C2-N3-H16 -51°; C8-N9-C10-F11 -87° | 4.30

CCC(=O)/C=C/c1ccc([N+](=O)[O-])cc1

1: C1-C2-C3-O4 -1°; C2-C3-C5-C6 177°; C5-C6-C7-C8 176°; C9-C10-N11-O12 -1° | 0.00
2: C1-C2-C3-O4 0°; C2-C3-C5-C6 0°; C5-C6-C7-C8 -176°; C9-C10-N11-O12 0° | 0.21
3: C1-C2-C3-O4 104°; C2-C3-C5-C6 -180°; C5-C6-C7-C8 9°; C9-C10-N11-O12 -178° | 1.11
4: C1-C2-C3-O4 96°; C2-C3-C5-C6 -3°; C5-C6-C7-C8 5°; C9-C10-N11-O12 -1° | 1.23

CCC(=O)/C=C\c1ccc([N+](=O)[O-])cc1

1: C1-C2-C3-O4 21°; C2-C3-C5-C6 60°; C5-C6-C7-C8 -147°; C9-C10-N11-O12 180° | 0.00
2: C1-C2-C3-O4 -3°; C2-C3-C5-C6 -169°; C5-C6-C7-C8 144°; C9-C10-N11-O12 -2° | 0.20
3: C1-C2-C3-O4 1°; C2-C3-C5-C6 177°; C5-C6-C7-C8 149°; C9-C10-N11-O12 0° | 0.21
4: C1-C2-C3-O4 -124°; C2-C3-C5-C6 46°; C5-C6-C7-C8 48°; C9-C10-N11-O12 1° | 1.65

C#CC[C@@H]1C=C(C2CCC2)C1

1: C2-C3-C4-C5 169°; C5-C6-C7-C8 129° | 0.00
2: C2-C3-C4-C5 -69°; C5-C6-C7-C8 132° | 0.14
3: C2-C3-C4-C5 51°; C5-C6-C7-C8 -2° | 0.36
4: C2-C3-C4-C5 50°; C5-C6-C7-C8 131° | 0.41